## Computed reaction enthalpies from bond strengths (gas phase, 298.15 K, bond dissociation enthalpies in kJ/mol, from a machine-learned potential, ±2 kJ/mol)

COCC#CCBr + ClCl -> Cl + COC(Cl)C#CCBr: ΔH -126 kJ/mol
  broken: H-C in COCC#CCBr 345, Cl-Cl in ClCl 242
  formed: H-Cl in Cl 431, C-Cl in COC(Cl)C#CCBr 282

COCC#CCC(F)(F)F + ClCl -> COCC#CCl + FC(F)(F)CCl: ΔH -37 kJ/mol
  broken: C-C in COCC#CCC(F)(F)F 525, Cl-Cl in ClCl 242
  formed: C-Cl in COCC#CCl 458, C-Cl in FC(F)(F)CCl 346

COCC#CCC(N)=O + ClCl -> Cl + COC(Cl)C#CCC(N)=O: ΔH -129 kJ/mol
  broken: H-C in COCC#CCC(N)=O 357, Cl-Cl in ClCl 242
  formed: H-Cl in Cl 431, C-Cl in COC(Cl)C#CCC(N)=O 297

COCC#CCC=O + [H][H] -> CO + CC#CCC=O: ΔH -83 kJ/mol
  broken: O-C in COCC#CCC=O 302, H-H in [H][H] 435
  formed: O-H in CO 438, C-H in CC#CCC=O 382

COCC#CCNC(C)=O + Cl -> COCC#CCCl + CC(N)=O: ΔH 16 kJ/mol
  broken: C-N in COCC#CCNC(C)=O 345, Cl-H in Cl 431
  formed: C-Cl in COCC#CCCl 293, N-H in CC(N)=O 467